## Calculated conformers (isolated molecules, atoms numbered as in the SMILES, hydrogens last, machine-learned potential, ±0.004 eV)

### NCC(=O)NCCF

conformer  shape                                                                                     ΔE (eV)
1          H9-N1-C2-C3 -85°; N1-C2-C3-O4 164°; C2-C3-N5-C6 178°; C3-N5-C6-C7 -84°; N5-C6-C7-F8 -64°  0.000
2          H9-N1-C2-C3 88°; N1-C2-C3-O4 -170°; C2-C3-N5-C6 174°; C3-N5-C6-C7 -83°; N5-C6-C7-F8 -64°  0.002
3          H9-N1-C2-C3 -49°; N1-C2-C3-O4 17°; C2-C3-N5-C6 177°; C3-N5-C6-C7 -83°; N5-C6-C7-F8 -63°   0.081
4          H9-N1-C2-C3 56°; N1-C2-C3-O4 -2°; C2-C3-N5-C6 -175°; C3-N5-C6-C7 82°; N5-C6-C7-F8 63°     0.083

### FC(F)(F)OCSc1nnc(C(F)(F)F)s1

conformer  shape                                                                                         ΔE (eV)
1          F1-C2-O5-C6 -67°; C2-O5-C6-S7 88°; O5-C6-S7-C8 -97°; C6-S7-C8-N9 -27°; N10-C11-C12-F13 126°   0.000
2          F1-C2-O5-C6 -179°; C2-O5-C6-S7 -173°; O5-C6-S7-C8 78°; C6-S7-C8-N9 11°; N10-C11-C12-F13 -47°  0.010
3          F1-C2-O5-C6 61°; C2-O5-C6-S7 -176°; O5-C6-S7-C8 80°; C6-S7-C8-N9 10°; N10-C11-C12-F13 -84°    0.011
4          F1-C2-O5-C6 60°; C2-O5-C6-S7 173°; O5-C6-S7-C8 -80°; C6-S7-C8-N9 -9°; N10-C11-C12-F13 11°     0.011
5          F1-C2-O5-C6 63°; C2-O5-C6-S7 98°; O5-C6-S7-C8 175°; C6-S7-C8-N9 1°; N10-C11-C12-F13 3°        0.057

### O=[N+]([O-])c1ccc(CSSCc2cccs2)cc1

conformer  shape                                                                                          ΔE (eV)
1          O1-N2-C4-C5 0°; C6-C7-C8-S9 72°; C7-C8-S9-S10 61°; C8-S9-S10-C11 91°; S9-S10-C11-C12 -60°      0.000
2          O1-N2-C4-C5 179°; C6-C7-C8-S9 93°; C7-C8-S9-S10 -179°; C8-S9-S10-C11 90°; S9-S10-C11-C12 -58°  0.024
3          O1-N2-C4-C5 5°; C6-C7-C8-S9 98°; C7-C8-S9-S10 -70°; C8-S9-S10-C11 110°; S9-S10-C11-C12 -88°    0.028
4          O1-N2-C4-C5 2°; C6-C7-C8-S9 78°; C7-C8-S9-S10 58°; C8-S9-S10-C11 -92°; S9-S10-C11-C12 176°     0.029